Bond lengths and angles (computed, isolated molecules, atoms numbered as in the SMILES, hydrogens last):

CSC=C=CCc1ccccc1:

| bond | length (Å) |
| --- | --- |
| C1-S2 | 1.795 |
| S2-C3 | 1.757 |
| C3=C4 | 1.309 |
| C4=C5 | 1.309 |
| C5-C6 | 1.512 |
| C6-C7 | 1.508 |
| C7:C8 | 1.394 |
| C8:C9 | 1.390 |
| C9:C10 | 1.391 |
| C10:C11 | 1.391 |
| C11:C12 | 1.391 |
| C12:C7 | 1.394 |
| C1-H13 | 1.087 |
| C1-H14 | 1.088 |
| C1-H15 | 1.088 |
| C3-H16 | 1.083 |
| C5-H17 | 1.086 |
| C6-H18 | 1.092 |
| C6-H19 | 1.089 |
| C8-H20 | 1.083 |
| C9-H21 | 1.081 |
| C10-H22 | 1.081 |
| C11-H23 | 1.081 |
| C12-H24 | 1.083 |

| angle | value (degrees) |
| --- | --- |
| C1-S2-C3 | 100.4 |
| S2-C3-C4 | 125.6 |
| C3-C4-C5 | 177.8 |
| C4-C5-C6 | 123.7 |
| C5-C6-C7 | 110.9 |
| C6-C7-C8 | 120.7 |
| C6-C7-C12 | 120.5 |
| C8-C7-C12 | 118.7 |
| C7-C8-C9 | 120.7 |
| C8-C9-C10 | 120.1 |
| C9-C10-C11 | 119.6 |
| C10-C11-C12 | 120.1 |
| C11-C12-C7 | 120.7 |

CSC=C=COC(C)=O:

| bond | length (Å) |
| --- | --- |
| C1-S2 | 1.794 |
| S2-C3 | 1.751 |
| C3=C4 | 1.309 |
| C4=C5 | 1.306 |
| C5-O6 | 1.391 |
| O6-C7 | 1.362 |
| C7-C8 | 1.497 |
| C7=O9 | 1.200 |
| C1-H10 | 1.087 |
| C1-H11 | 1.088 |
| C1-H12 | 1.087 |
| C3-H13 | 1.083 |
| C5-H14 | 1.079 |
| C8-H15 | 1.088 |
| C8-H16 | 1.084 |
| C8-H17 | 1.088 |

| angle | value (degrees) |
| --- | --- |
| C1-S2-C3 | 100.1 |
| S2-C3-C4 | 125.9 |
| C3-C4-C5 | 177.5 |
| C4-C5-O6 | 120.0 |
| C5-O6-C7 | 116.2 |
| O6-C7-C8 | 110.1 |
| O6-C7-O9 | 123.8 |
| C8-C7-O9 | 126.1 |